Calculated electron affinities of radicals (gas phase, 298.15 K, ±2 kJ/mol)

radical: anion; electron affinity (kJ/mol)
- O=C[CH]OC(=O)C(O)S: O=C[CH-]OC(=O)C(O)S; 231
- O=CCOC(=O)[C](O)S: O=CCOC(=O)[C-](O)S; 184
- O=CCOC(=O)C(O)[S]: O=CCOC(=O)C(O)[S-]; 295
- CC(=O)C(O)COP([O])(=O)O: CC(=O)C(O)COP(=O)([O-])O; 471
- CC(=O)CC(CO)OP([O])(=O)O: CC(=O)CC(CO)OP(=O)([O-])O; 460
- CC(=O)OC(O)COP([O])(=O)O: CC(=O)OC(O)COP(=O)([O-])O; 466
- CC(C)(C)C(CO)OP([O])(=O)O: CC(C)(C)C(CO)OP(=O)([O-])O; 453
- CC(C)(C)C(O)COP([O])(=O)O: CC(C)(C)C(O)COP(=O)([O-])O; 453